Conformers of C[C@H](c1ccccc1)[C@H]1CCCCNC1, computed (gas phase, atoms numbered as in the SMILES, hydrogens last, ±0.1 kcal/mol)

conformer: shape | ΔE (kcal/mol)
1: C1-C2-C3-C4 -66°; C1-C2-C9-C10 -177° | 0.00
2: C1-C2-C3-C4 140°; C1-C2-C9-C10 60° | 0.25
3: C1-C2-C3-C4 115°; C1-C2-C9-C10 179° | 0.40
4: C1-C2-C3-C4 -39°; C1-C2-C9-C10 74° | 0.67
5: C1-C2-C3-C4 137°; C1-C2-C9-C10 62° | 0.75